Acidities, calculated (gas phase, 298.15 K, ±0.02 eV):

**C=CCC1=CCCC1C=O**

ion formed,atom,deprotonation enthalpy (eV)
C=CCC1=CCC[C-]1C=O,C,15.381

**C=CCC1CCC=C1NC(C)=O**

ion formed,atom,deprotonation enthalpy (eV)
C=CCC1CCC=C1[N-]C(C)=O,N,15.179
C=CCC1CCC=C1NC([CH2-])=O,C,15.949

**CC(=O)C1=CCCC1c1ccccc1**

ion formed,atom,deprotonation enthalpy (eV)
[CH2-]C(=O)C1=CCCC1c1ccccc1,C,15.752

**CC(=O)C1CCC=C1S**

ion formed,atom,deprotonation enthalpy (eV)
CC(=O)C1CCC=C1[S-],S,14.590